# Conformers, calculated (isolated molecules, atoms numbered as in the SMILES, hydrogens last, machine-learned potential, ±0.004 eV)

## trifluoromethoxycyclopentane (FC(F)(F)OC1CCCC1)

| conformer | shape | ΔE (eV) |
| --- | --- | --- |
| 1 | F1-C2-O5-C6 178°; C2-O5-C6-C7 -100° | 0.000 |
| 2 | F1-C2-O5-C6 175°; C2-O5-C6-C7 149° | 0.002 |
| 3 | F1-C2-O5-C6 -162°; C2-O5-C6-C7 -42° | 0.152 |

## Cc1ccccc1/C=C/c1cccc2ncccc12

| conformer | shape | ΔE (eV) |
| --- | --- | --- |
| 1 | C6-C7-C8-C9 29°; C8-C9-C10-C11 36° | 0.000 |
| 2 | C6-C7-C8-C9 -28°; C8-C9-C10-C11 35° | 0.018 |
| 3 | C6-C7-C8-C9 29°; C8-C9-C10-C11 -140° | 0.048 |